Bond dissociation enthalpies (computed, gas phase, 298.15 K, from a machine-learned potential, ±1.9 kJ/mol)

C=CC=CCC(=O)OC:

bond: radicals formed; bond dissociation enthalpy (kJ/mol)
C-C: [CH2]C=CC=C + CO[C]=O; 306
C-H: C=CC=C[CH]C(=O)OC + hydrogen atom, [H]; 325
C-O: C=CC=CCC([O])=O + methyl radical, [CH3]; 367
C-C: [CH]=CC=C + [CH2]C(=O)OC; 409
C-H: [CH2]OC(=O)CC=CC=C + hydrogen atom, [H]; 416
C-O: C=CC=CC[C]=O + methoxy radical, C[O]; 419
C-H: C=[C]C=CCC(=O)OC + hydrogen atom, [H]; 421
C-H: C=C[C]=CCC(=O)OC + hydrogen atom, [H]; 429
C-H: C=CC=[C]CC(=O)OC + hydrogen atom, [H]; 464
C-H: [CH]=CC=CCC(=O)OC + hydrogen atom, [H]; 468
C-C: vinyl radical, [CH]=C + [CH]=CCC(=O)OC; 486

C=CCOC(=O)O:

C-O: allyl radical, [CH2]C=C + [O]C(=O)O; 312
C-H: C=C[CH]OC(=O)O + hydrogen atom, [H]; 350
C-C: vinyl radical, [CH]=C + [CH2]OC(=O)O; 419
C-O: C=CC[O] + O=[C]O; 426
C-H: C=[C]COC(=O)O + hydrogen atom, [H]; 460
O-H: C=CCOC([O])=O + hydrogen atom, [H]; 461
C-O: C=CCO[C]=O + hydroxyl radical, [OH]; 467
C-H: [CH]=CCOC(=O)O + hydrogen atom, [H]; 468